# Reaction energies, calculated (gas phase, 298.15 K, from a machine-learned potential, ±0.5 kcal/mol)

reaction	type	ΔH (kcal/mol)	ΔG (kcal/mol)
OC=CC1CO1 + chlorine (ClCl) → OC=CC1(Cl)CO1 + hydrogen chloride (Cl)	chlorination of a saturated carbon	-30.4	-29.8
OC=CC1CO1 + 1,3-butadiene (C=CC=C) → OC1CC=CCC1C1CO1	Diels-Alder reaction with 1,3-butadiene	-36.0	-21.3
OC=CCCO + hydrogen bromide (Br) → OCCC(Br)CO	addition of hydrogen bromide to the C=C bond	-13.5	-2.1
OC=CCCO + water (O) → OCCCC(O)O	addition of water to the C=C bond	-15.0	-3.0
OC=CCF + water (O) → OC(O)CCF	addition of water to the C=C bond	-16.6	-4.9
OC=CCF + hydrogen bromide (Br) → OC(Br)CCF	addition of hydrogen bromide to the C=C bond	-17.4	-6.3
OC=CCO + bromine (BrBr) → OCC(Br)C(O)Br	addition of bromine to the C=C bond	-28.9	-17.3
OC=CCO + hydrogen chloride (Cl) → OCC(Cl)CO	addition of hydrogen chloride to the C=C bond	-11.4	-1.0
OC=Cc1ccc(F)cc1 + 1,3-butadiene (C=CC=C) → OC1CC=CCC1c1ccc(F)cc1	Diels-Alder reaction with 1,3-butadiene	-37.1	-22.4
OC=Cc1ccc(F)cc1 + chlorine (ClCl) → OC=Cc1ccc(F)c(Cl)c1 + hydrogen chloride (Cl)	chlorination of the aromatic ring	-26.6	-26.0
OC=Cc1cccs1 + 1,3-butadiene (C=CC=C) → OC1CC=CCC1c1cccs1	Diels-Alder reaction with 1,3-butadiene	-36.2	-21.5
OC=Cc1cccs1 + water (O) → OC(O)Cc1cccs1	addition of water to the C=C bond	-13.2	-1.8